**Bonds broken and formed (calculated, isolated molecules, 298.15 K, bond dissociation enthalpies in kJ/mol, from a machine-learned potential, ±2 kJ/mol)**

Nc1cscc1N + ClCl → Nc1csc(Cl)c1N + Cl; broken C-H in Nc1cscc1N 494.9, Cl-Cl in ClCl 242.0; formed C-Cl in Nc1csc(Cl)c1N 418.9, H-Cl in Cl 431.1; ΔH 736.9 - 850.0 = -113.1 kJ/mol

O=C(O)c1ccsc1 + [H][H] → O=CO + c1ccsc1; broken C-C in O=C(O)c1ccsc1 459.7, H-H in [H][H] 435.4; formed C-H in O=CO 411.6, C-H in c1ccsc1 483.3; ΔH 895.1 - 894.9 = 0.2 kJ/mol

O=C(O)c1cscc1O + C → Cc1cscc1O + O=CO; broken C-C in O=C(O)c1cscc1O 483.3, C-H in C 438.0; formed C-C in Cc1cscc1O 449.3, C-H in O=CO 411.6; ΔH 921.3 - 860.9 = 60.4 kJ/mol

O=C(O)c1cscc1S + ClCl → O=C(O)c1c(S)csc1Cl + Cl; broken C-H in O=C(O)c1cscc1S 496.7, Cl-Cl in ClCl 242.0; formed C-Cl in O=C(O)c1c(S)csc1Cl 396.3, H-Cl in Cl 431.1; ΔH 738.7 - 827.4 = -88.7 kJ/mol